Computed geometry (gas phase, Å, at the energy minimum)

C[S@](=O)C1=CCC[C@H]1[SiH3], C6H12OSSi

21
C6H12OSSi
C 2.2060 -0.3473 -0.7515
C 1.4859 0.9119 -0.3515
H 1.8923 1.9115 -0.4059
H -1.6139 1.8455 -1.6578
C 0.2384 0.6423 0.0374
H -1.0848 -2.9801 1.3800
Si -0.9961 -1.5115 1.5100
C 1.3190 -1.4584 -0.1585
S -0.8630 1.9088 0.5961
H -2.5110 0.6735 -0.6286
H 1.2948 -2.3605 -0.7663
H -0.7044 -1.0426 -0.8779
H 3.2257 -0.3889 -0.3714
H -2.3630 -0.9585 1.6086
O -0.2101 3.2113 0.3376
H -2.8732 2.4156 -0.5218
H 2.2669 -0.4119 -1.8411
C -0.0921 -0.8324 0.0079
H 1.7140 -1.7333 0.8222
H -0.2366 -1.1724 2.7288
C -2.0948 1.6774 -0.6963

Rotational constants (GHz): 1.545, 0.974, 0.691

C[C@H]1N[C@](Br)(C(=O)O)C[C@H]1[C@@H](O)c1ccccc1Cl, C13H15BrClNO3

34
C13H15BrClNO3
H 0.7844 -0.6963 1.5670
H -1.7995 -3.0080 1.4623
C 0.2496 2.0631 -1.7724
C 1.6006 3.9104 -1.0375
C 1.0690 1.1548 -1.0970
N -1.7462 -2.0956 1.0314
C 2.4326 3.0298 -0.3618
H -0.5941 1.6763 -2.3276
C 0.5061 3.4258 -1.7471
Cl 3.2374 0.6118 0.4707
H -0.1370 -4.0823 0.0731
O 0.3056 -0.7294 -2.4258
C 0.2583 -3.0781 -0.0832
H 0.9299 -2.8511 0.7450
H -3.4261 -1.2812 1.2841
H -1.5005 -2.3168 -1.0403
C -1.2994 -1.0764 1.9692
C -0.4520 -0.6112 -0.2079
H 1.8088 4.9700 -1.0089
H -0.2185 0.7536 1.5177
C 2.1606 1.6662 -0.3969
H 1.0133 -0.5297 -3.0434
H 3.2884 3.3849 0.1927
C 0.7189 -0.3152 -1.1273
H -1.3021 -0.0158 -0.5551
H 0.8280 -3.0866 -1.0113
O -2.3131 0.8308 3.0474
C -0.8878 -2.0816 -0.1717
H 1.5858 -0.8959 -0.8069
C -0.1849 -0.3030 1.2647
Br -0.6705 -1.8751 3.6510
H -0.1448 4.1072 -2.2752
O -3.6361 -0.5112 1.8517
C -2.4646 -0.1443 2.3693

Rotational constants (GHz): 0.418, 0.169, 0.167

C[C@H]1N[C@](Br)(C(=O)O)C[C@@H]1[C@@H](O)c1ccccc1Cl, C13H15BrClNO3

34
C13H15BrClNO3
C -0.2887 0.6724 -0.1332
H 2.9406 -4.0796 -2.1451
C -1.5368 2.7315 -0.9838
Br -3.5004 -0.4052 0.1002
C 2.0550 -2.2071 -2.6823
C 2.7135 -2.7858 -0.4432
O -3.3733 0.7944 3.3676
C 1.7236 -0.6131 -0.8735
H -1.9510 3.7007 -0.7057
H -0.0238 -0.1562 1.8571
C -0.8843 2.0549 0.2093
H -0.1045 2.6990 0.6202
C -2.6903 0.0362 2.7337
H -0.7581 0.3155 -1.0513
C 2.6028 -3.1175 -1.7882
C 2.2778 -1.5447 0.0042
C -2.0246 0.4003 1.4341
H -2.5816 2.3693 1.5141
H 2.3616 -1.2792 1.0484
N -1.8310 1.7409 1.2791
H 3.1369 -3.4910 0.2573
C -0.7192 -0.2418 1.0201
H 1.4165 1.4809 -1.1262
H -0.8269 -1.2839 0.7415
Cl 0.9373 0.1365 -3.3681
H 2.7529 1.2716 0.6930
H 1.9598 -2.4423 -3.7319
C 1.2160 0.7190 -0.3670
H -2.3363 2.1086 -1.3830
O -2.4097 -1.2196 3.1074
H -2.9045 -1.3789 3.9210
C 1.6218 -0.9724 -2.2176
O 1.8256 1.0905 0.8602
H -0.7969 2.8961 -1.7683

Rotational constants (GHz): 0.430, 0.171, 0.164

C=C[C@H](CCl)S/C=C\c1cccs1, C10H11ClS2

24
C10H11ClS2
H 3.4891 -4.8573 0.3652
C -3.6634 2.3135 0.0707
C -2.7176 1.6871 -0.6240
H 1.0088 1.6156 1.0778
C -1.2588 1.7912 -0.3141
H 0.6241 2.1854 -1.3075
H -1.1025 2.4819 0.5157
H -0.0506 -2.3582 0.4258
C 2.8555 -3.9914 0.4502
H 0.8820 -4.7721 0.0623
H -0.6604 1.5998 -2.3785
S -0.6844 0.1392 0.2085
H 2.8199 0.1803 1.4451
H -2.9831 1.0632 -1.4709
C 1.9825 -1.6909 0.7780
H -4.7070 2.2168 -0.1896
H -3.4136 2.9438 0.9135
C 0.8927 0.5708 0.8166
C 1.4994 -3.9190 0.2962
S 3.5251 -2.4665 0.8256
C -0.4398 2.2261 -1.5182
C 0.9965 -2.6067 0.4846
Cl -0.8171 3.9140 -1.9663
C 1.9229 -0.2665 1.0334

Rotational constants (GHz): 1.284, 0.209, 0.191

CC(C)c1ccc(Br)s1, C7H9BrS

18
C7H9BrS
H 1.8403 0.5859 2.3942
C 0.8075 1.9824 0.2592
C -0.8110 -1.6473 -2.1140
H -2.8669 -1.9309 -1.5431
C 0.3051 0.6755 0.8702
Br -0.6937 -2.6487 -3.6859
H -2.3572 -0.3903 0.5457
C 1.4320 -0.0471 1.6067
H 1.6058 1.7861 -0.4579
C -0.3359 -0.2073 -0.1607
H 1.2061 2.6370 1.0339
H -0.4842 0.9095 1.5892
C -1.6265 -0.6515 -0.2059
H 2.2418 -0.2926 0.9183
H 1.0773 -0.9744 2.0532
H 0.0080 2.5059 -0.2625
C -1.9101 -1.4825 -1.3286
S 0.5617 -0.8095 -1.5119

Rotational constants (GHz): 2.835, 0.435, 0.410